Bond dissociation enthalpy by substituent (calculated, isolated molecules, 298.15 K, ±0.5 kcal/mol)

substituent: molecule; product; bond dissociation enthalpy (kcal/mol)
vinyl: C=CCCCOC(C)=O; [CH2]C=C + [CH2]COC(C)=O; 76.0
phenyl: CC(=O)OCCCc1ccccc1; [CH2]COC(C)=O + [CH2]c1ccccc1; 79.0
ethynyl: C#CCCCOC(C)=O; C#C[CH2] + [CH2]COC(C)=O; 80.0
dimethylamino: CC(=O)OCCCN(C)C; [CH2]COC(C)=O + [CH2]N(C)C; 82.7
methylthio: CSCCCOC(C)=O; [CH2]SC + [CH2]COC(C)=O; 83.0
amino: CC(=O)OCCCN; [CH2]COC(C)=O + [CH2]N; 83.4
formyl: CC(=O)OCCCC=O; [CH2]COC(C)=O + [CH2]C=O; 84.3
cyano: CC(=O)OCCCC#N; [CH2]COC(C)=O + [CH2]C#N; 84.4
mercapto: CC(=O)OCCCS; [CH2]COC(C)=O + [CH2]S; 84.5
acetamido: CC(=O)NCCCOC(C)=O; [CH2]NC(C)=O + [CH2]COC(C)=O; 85.3
acetyl: CC(=O)CCCOC(C)=O; [CH2]C(C)=O + [CH2]COC(C)=O; 86.7
carboxy: CC(=O)OCCCC(=O)O; [CH2]COC(C)=O + [CH2]C(=O)O; 87.6
cyclopropyl: CC(=O)OCCCC1CC1; [CH2]COC(C)=O + [CH2]C1CC1; 87.7
trimethylsilyl: CC(=O)OCCC[Si](C)(C)C; [CH2]COC(C)=O + [CH2][Si](C)(C)C; 87.8
methoxycarbonyl: COC(=O)CCCOC(C)=O; [CH2]C(=O)OC + [CH2]COC(C)=O; 87.8
methoxy: COCCCOC(C)=O; [CH2]OC + [CH2]COC(C)=O; 88.1
carbamoyl: CC(=O)OCCCC(N)=O; [CH2]COC(C)=O + [CH2]C(N)=O; 89.7
methyl: CCCCOC(C)=O; [CH2]C + [CH2]COC(C)=O; 89.8
chloro: CC(=O)OCCCCl; [CH2]COC(C)=O + [CH2]Cl; 89.9
tert-butyl: CC(=O)OCCCC(C)(C)C; [CH2]COC(C)=O + [CH2]C(C)(C)C; 90.0
ethyl: CCCCCOC(C)=O; [CH2]CC + [CH2]COC(C)=O; 90.0
isopropyl: CC(=O)OCCCC(C)C; [CH2]COC(C)=O + [CH2]C(C)C; 90.0
allyl: C=CCCCCOC(C)=O; [CH2]CC=C + [CH2]COC(C)=O; 90.5
hydroxy: CC(=O)OCCCO; [CH2]COC(C)=O + [CH2]O; 90.6
aminomethyl: CC(=O)OCCCCN; [CH2]COC(C)=O + [CH2]CN; 90.6
carboxymethyl: CC(=O)OCCCCC(=O)O; [CH2]COC(C)=O + [CH2]CC(=O)O; 90.6
hydroxymethyl: CC(=O)OCCCCO; [CH2]COC(C)=O + [CH2]CO; 90.8
H: CCCOC(C)=O; [CH3] + [CH2]COC(C)=O; 90.8
benzyl: CC(=O)OCCCCc1ccccc1; [CH2]COC(C)=O + [CH2]Cc1ccccc1; 91.0
bromo: CC(=O)OCCCBr; [CH2]COC(C)=O + [CH2]Br; 91.1
methoxymethyl: COCCCCOC(C)=O; [CH2]COC + [CH2]COC(C)=O; 91.5
fluoromethyl: CC(=O)OCCCCF; [CH2]COC(C)=O + [CH2]CF; 91.5
acetoxy: CC(=O)OCCCOC(C)=O; [CH2]OC(C)=O + [CH2]COC(C)=O; 91.8
nitro: CC(=O)OCCC[N+](=O)[O-]; [CH2]COC(C)=O + [CH2][N+](=O)[O-]; 92.2
2-hydroxyethyl: CC(=O)OCCCCCO; [CH2]COC(C)=O + [CH2]CCO; 92.3
cyanomethyl: CC(=O)OCCCCC#N; [CH2]COC(C)=O + [CH2]CC#N; 92.3
fluoro: CC(=O)OCCCF; [CH2]COC(C)=O + [CH2]F; 93.2
methylsulfonyl: CC(=O)OCCCS(C)(=O)=O; [CH2]COC(C)=O + [CH2]S(C)(=O)=O; 93.8
trifluoromethyl: CC(=O)OCCCC(F)(F)F; [CH2]COC(C)=O + [CH2]C(F)(F)F; 94.0

dimethylamino: CN(C)c1cc2ccc(C#N)cc2o1; CN(C)c1cc2ccc(C#N)[c]c2o1 + [H]; 116.5
amino: N#Cc1ccc2cc(N)oc2c1; N#Cc1[c]c2oc(N)cc2cc1 + [H]; 116.7
tert-butyl: CC(C)(C)c1cc2ccc(C#N)cc2o1; CC(C)(C)c1cc2ccc(C#N)[c]c2o1 + [H]; 116.7
isopropyl: CC(C)c1cc2ccc(C#N)cc2o1; CC(C)c1cc2ccc(C#N)[c]c2o1 + [H]; 116.7
acetamido: CC(=O)Nc1cc2ccc(C#N)cc2o1; CC(=O)Nc1cc2ccc(C#N)[c]c2o1 + [H]; 116.7
ethyl: CCc1cc2ccc(C#N)cc2o1; CCc1cc2ccc(C#N)[c]c2o1 + [H]; 116.7
benzyl: N#Cc1ccc2cc(Cc3ccccc3)oc2c1; N#Cc1[c]c2oc(Cc3ccccc3)cc2cc1 + [H]; 116.8
cyclopropyl: N#Cc1ccc2cc(C3CC3)oc2c1; N#Cc1[c]c2oc(C3CC3)cc2cc1 + [H]; 116.8
methyl: Cc1cc2ccc(C#N)cc2o1; Cc1cc2ccc(C#N)[c]c2o1 + [H]; 116.8
aminomethyl: N#Cc1ccc2cc(CN)oc2c1; N#Cc1[c]c2oc(CN)cc2cc1 + [H]; 116.8
phenyl: N#Cc1ccc2cc(-c3ccccc3)oc2c1; N#Cc1[c]c2oc(-c3ccccc3)cc2cc1 + [H]; 116.8
hydroxy: N#Cc1ccc2cc(O)oc2c1; N#Cc1[c]c2oc(O)cc2cc1 + [H]; 116.8
hydroxymethyl: N#Cc1ccc2cc(CO)oc2c1; N#Cc1[c]c2oc(CO)cc2cc1 + [H]; 116.9
vinyl: C=Cc1cc2ccc(C#N)cc2o1; C=Cc1cc2ccc(C#N)[c]c2o1 + [H]; 116.9
methylthio: CSc1cc2ccc(C#N)cc2o1; CSc1cc2ccc(C#N)[c]c2o1 + [H]; 116.9
methoxy: COc1cc2ccc(C#N)cc2o1; COc1cc2ccc(C#N)[c]c2o1 + [H]; 116.9
H: N#Cc1ccc2ccoc2c1; N#Cc1[c]c2occc2cc1 + [H]; 116.9
carbamoyl: N#Cc1ccc2cc(C(N)=O)oc2c1; N#Cc1[c]c2oc(C(N)=O)cc2cc1 + [H]; 117.0
acetoxy: CC(=O)Oc1cc2ccc(C#N)cc2o1; CC(=O)Oc1cc2ccc(C#N)[c]c2o1 + [H]; 117.0
acetyl: CC(=O)c1cc2ccc(C#N)cc2o1; CC(=O)c1cc2ccc(C#N)[c]c2o1 + [H]; 117.1
ethynyl: C#Cc1cc2ccc(C#N)cc2o1; C#Cc1cc2ccc(C#N)[c]c2o1 + [H]; 117.1
methoxycarbonyl: COC(=O)c1cc2ccc(C#N)cc2o1; COC(=O)c1cc2ccc(C#N)[c]c2o1 + [H]; 117.2
fluoro: N#Cc1ccc2cc(F)oc2c1; N#Cc1[c]c2oc(F)cc2cc1 + [H]; 117.2
chloro: N#Cc1ccc2cc(Cl)oc2c1; N#Cc1[c]c2oc(Cl)cc2cc1 + [H]; 117.2
bromo: N#Cc1ccc2cc(Br)oc2c1; N#Cc1[c]c2oc(Br)cc2cc1 + [H]; 117.2
formyl: N#Cc1ccc2cc(C=O)oc2c1; N#Cc1[c]c2oc(C=O)cc2cc1 + [H]; 117.2
carboxy: N#Cc1ccc2cc(C(=O)O)oc2c1; N#Cc1[c]c2oc(C(=O)O)cc2cc1 + [H]; 117.3
methylsulfonyl: CS(=O)(=O)c1cc2ccc(C#N)cc2o1; CS(=O)(=O)c1cc2ccc(C#N)[c]c2o1 + [H]; 117.4
trifluoromethyl: N#Cc1ccc2cc(C(F)(F)F)oc2c1; N#Cc1[c]c2oc(C(F)(F)F)cc2cc1 + [H]; 117.4
cyano: N#Cc1ccc2cc(C#N)oc2c1; N#Cc1[c]c2oc(C#N)cc2cc1 + [H]; 117.5
nitro: N#Cc1ccc2cc([N+](=O)[O-])oc2c1; N#Cc1[c]c2oc([N+](=O)[O-])cc2cc1 + [H]; 117.7

diazomethyl: CCCCC=[N+]=[N-]; CCC[CH]C=[N+]=[N-] + [H]; 73.6
vinyl: C=CCCCC; C=C[CH]CCC + [H]; 85.3
phenyl: CCCCc1ccccc1; CCC[CH]c1ccccc1 + [H]; 88.0
ethynyl: C#CCCCC; C#C[CH]CCC + [H]; 89.4
formyl: CCCCC=O; CCC[CH]C=O + [H]; 90.5
azido: CCCCN=[N+]=[N-]; CCC[CH]N=[N+]=[N-] + [H]; 90.9
acetyl: CCCCC(C)=O; CCC[CH]C(C)=O + [H]; 91.8
dimethylamino: CCCCN(C)C; CCC[CH]N(C)C + [H]; 92.0
amino: CCCCN; CCC[CH]N + [H]; 92.0
methylthio: CCCCSC; CCC[CH]SC + [H]; 92.6
azidocarbonyl: CCCCC(=O)N=[N+]=[N-]; CCC[CH]C(=O)N=[N+]=[N-] + [H]; 92.6
cyano: CCCCC#N; CCC[CH]C#N + [H]; 93.2
acetamido: CCCCNC(C)=O; CCC[CH]NC(C)=O + [H]; 93.4
mercapto: CCCCS; CCC[CH]S + [H]; 93.8
carboxy: CCCCC(=O)O; CCC[CH]C(=O)O + [H]; 94.0
nitroamino: CCCCN[N+](=O)[O-]; CCC[CH]N[N+](=O)[O-] + [H]; 94.0
methoxycarbonyl: CCCCC(=O)OC; CCC[CH]C(=O)OC + [H]; 94.0
carbamoyl: CCCCC(N)=O; CCC[CH]C(N)=O + [H]; 94.2
peroxycarboxy: CCCCC(=O)OO; CCC[CH]C(=O)OO + [H]; 94.6
hydroxy: CCCCO; CCC[CH]O + [H]; 94.9
methoxy: CCCCOC; CCC[CH]OC + [H]; 95.1
cyclopropyl: CCCCC1CC1; CCC[CH]C1CC1 + [H]; 97.1
chloro: CCCCCl; CCC[CH]Cl + [H]; 97.5
acetoxy: CCCCOC(C)=O; CCC[CH]OC(C)=O + [H]; 98.1
dimethylphosphoryl: CCCCP(C)(C)=O; CCC[CH]P(C)(C)=O + [H]; 98.4
dimethoxyphosphoryloxy: CCCCOP(=O)(OC)OC; CCC[CH]OP(=O)(OC)OC + [H]; 98.5
phosphonooxy: CCCCOP(=O)(O)O; CCC[CH]OP(=O)(O)O + [H]; 98.6
bromo: CCCCBr; CCC[CH]Br + [H]; 98.7
methyl: CCCCC; C[CH]CCC + [H]; 98.7
ethyl: CCCCCC; CC[CH]CCC + [H]; 98.9
isopropyl: CCCCC(C)C; CCC[CH]C(C)C + [H]; 99.0
dimethoxyphosphoryl: CCCCP(=O)(OC)OC; CCC[CH]P(=O)(OC)OC + [H]; 99.0
phosphono: CCCCP(=O)(O)O; CCC[CH]P(=O)(O)O + [H]; 99.1
tert-butyl: CCCCC(C)(C)C; CCC[CH]C(C)(C)C + [H]; 99.3
fluoro: CCCCF; CCC[CH]F + [H]; 99.5
methylsulfonyloxy: CCCCOS(C)(=O)=O; CCC[CH]OS(C)(=O)=O + [H]; 99.8
sulfooxy: CCCCOS(=O)(=O)O; CCC[CH]OS(=O)(=O)O + [H]; 99.9
methylsulfonyl: CCCCS(C)(=O)=O; CCC[CH]S(C)(=O)=O + [H]; 100.1
H: CCCC; [CH2]CCC + [H]; 101.3
trifluoromethyl: CCCCC(F)(F)F; CCC[CH]C(F)(F)F + [H]; 102.0